A distorted molecule, calculated positions (Å) and forces (eV/Å, ±0.009). Atoms in the order of the SMILES, hydrogens last

OB(O)C[C@@H](O)[C@H]1CO1

Energy above the relaxed shape: 3.32 eV

18
positions, forces
O 2.47 -0.10 -0.42 -2.32 2.71 4.38
B 1.66 -1.20 0.13 3.56 4.28 -3.91
O 2.21 -2.29 -0.40 -2.67 -3.54 1.45
C 0.31 -0.92 0.75 0.39 -1.98 5.52
C -0.27 0.39 0.71 -3.40 5.39 -0.87
O 0.63 1.56 1.08 3.48 -9.25 1.53
C -0.81 0.66 -0.73 4.16 1.15 1.48
C -2.14 0.65 -0.99 -4.70 -0.50 -4.22
O -1.73 1.95 -0.76 2.52 -0.34 -0.20
H 2.23 0.83 0.18 0.70 -3.84 -2.60
H 1.50 -2.98 -0.15 1.99 0.65 -0.92
H -0.44 -1.72 0.65 0.06 0.42 -0.28
H 0.53 -0.99 1.93 -0.15 -0.35 -2.11
H -1.19 0.59 1.43 1.70 -0.98 -1.39
H 0.27 2.31 0.88 -3.82 6.49 -2.04
H -0.01 0.53 -1.55 -1.41 0.63 1.15
H -2.55 0.44 -2.03 1.07 0.32 0.77
H -2.94 0.39 -0.40 -1.16 -1.24 2.27